# Computed conformers of Oc1cccc(/C=C\CF)c1 (isolated molecules, atoms numbered as in the SMILES, hydrogens last, ±0.004 eV)

{"conformer": "1", "shape": "H12-O1-C2-C3 -179°; C5-C6-C7-C8 143°; C7-C8-C9-F10 93°", "energy_above_the_lowest_ev": 0.000}
{"conformer": "2", "shape": "H12-O1-C2-C3 0°; C5-C6-C7-C8 38°; C7-C8-C9-F10 -96°", "energy_above_the_lowest_ev": 0.024}
{"conformer": "3", "shape": "H12-O1-C2-C3 180°; C5-C6-C7-C8 38°; C7-C8-C9-F10 -96°", "energy_above_the_lowest_ev": 0.027}